Bond dissociation enthalpies (computed, isolated molecules, 298.15 K, some bonds left out, from a machine-learned potential, ±0.6 kcal/mol):

**O=C(OCF)c1cccc([N+](=O)[O-])c1**

bond  radicals formed                          bond dissociation enthalpy (kcal/mol)
C-O   O=[C]c1cccc([N+](=O)[O-])c1 + [O]CF      95.4
C-O   [O]C(=O)c1cccc([N+](=O)[O-])c1 + [CH2]F  94.8
C-F   [CH2]OC(=O)c1cccc([N+](=O)[O-])c1 + [F]  114.4
C-C   O=[C]OCF + O=[N+]([O-])c1c[c]ccc1        107.1
C-H   O=C(O[CH]F)c1cccc([N+](=O)[O-])c1 + [H]  101.7
C-H   O=C(OCF)c1[c]ccc([N+](=O)[O-])c1 + [H]   114.8
C-H   O=C(OCF)c1c[c]cc([N+](=O)[O-])c1 + [H]   114.0
C-H   O=C(OCF)c1cc[c]c([N+](=O)[O-])c1 + [H]   115.8
C-H   O=C(OCF)c1[c]c([N+](=O)[O-])ccc1 + [H]   116.8
C-N   O=C(OCF)c1c[c]ccc1 + O=[N+][O-]          72.5

**FC(F)c1cc(NCc2ccnnc2)cc2ncnnc12**

bond  radicals formed                            bond dissociation enthalpy (kcal/mol)
C-F   [F] + F[CH]c1cc(NCc2ccnnc2)cc2ncnnc12      104.7
C-C   F[CH]F + [c]1cc(NCc2ccnnc2)cc2ncnnc12      107.4
C-N   FC(F)c1c[c]cc2ncnnc12 + [NH]Cc1ccnnc1      104.5
C-N   [NH]c1cc(C(F)F)c2nncnc2c1 + [CH2]c1ccnnc1  65.4
C-C   [CH2]Nc1cc(C(F)F)c2nncnc2c1 + [c]1ccnnc1   92.1
C-H   F[C](F)c1cc(NCc2ccnnc2)cc2ncnnc12 + [H]    94.1
C-H   FC(F)c1[c]c(NCc2ccnnc2)cc2ncnnc12 + [H]    114.8
N-H   FC(F)c1cc([N]Cc2ccnnc2)cc2ncnnc12 + [H]    92.5
C-H   FC(F)c1cc(N[CH]c2ccnnc2)cc2ncnnc12 + [H]   80.2
C-H   FC(F)c1cc(NCc2[c]cnnc2)cc2ncnnc12 + [H]    111.6
C-H   FC(F)c1cc(NCc2c[c]nnc2)cc2ncnnc12 + [H]    109.0
C-H   FC(F)c1cc(NCc2[c]nncc2)cc2ncnnc12 + [H]    108.0
C-H   FC(F)c1cc(NCc2ccnnc2)[c]c2ncnnc12 + [H]    115.7
C-H   FC(F)c1cc(NCc2ccnnc2)cc2n[c]nnc12 + [H]    110.2

**CC(=O)C1(NN)CC1**

bond  radicals formed            bond dissociation enthalpy (kcal/mol)
C-C   [CH3] + NNC1([C]=O)CC1     84.3
C-C   C[C]=O + NN[C]1CC1         87.1
C-N   CC(=O)[C]1CC1 + [NH]N      75.2
N-N   CC(=O)C1([NH])CC1 + [NH2]  60.4
C-H   [CH2]C(=O)C1(NN)CC1 + [H]  96.5
N-H   CC(=O)C1([N]N)CC1 + [H]    80.8
N-H   CC(=O)C1(N[NH])CC1 + [H]   82.7
C-H   CC(=O)C1(NN)[CH]C1 + [H]   109.4

**O=Cc1ccc2nc(O)[nH]c2c1**

bond  radicals formed                 bond dissociation enthalpy (kcal/mol)
C-C   [CH]=O + Oc1nc2cc[c]cc2[nH]1    101.3
C-O   O=Cc1ccc2n[c][nH]c2c1 + [OH]    121.6
C-H   O=[C]c1ccc2nc(O)[nH]c2c1 + [H]  91.1
C-H   O=Cc1[c]cc2nc(O)[nH]c2c1 + [H]  113.8
C-H   O=Cc1c[c]c2nc(O)[nH]c2c1 + [H]  115.0
O-H   [O]c1nc2ccc(C=O)cc2[nH]1 + [H]  83.6
N-H   O=Cc1ccc2c(c1)[N]C(O)=N2 + [H]  96.0
C-H   O=Cc1[c]c2[nH]c(O)nc2cc1 + [H]  115.0

**c1ccn(-c2ccncc2)c1**

bond  radicals formed           bond dissociation enthalpy (kcal/mol)
C-N   C1=C[N]C=C1 + [c]1ccncc1  94.8
C-H   [c]1cccn1-c1ccncc1 + [H]  119.4
C-H   [c]1cnccc1-n1cccc1 + [H]  113.5

**[SiH3]COC(=S)COc1ccccc1**

bond  radicals formed                   bond dissociation enthalpy (kcal/mol)
C-Si  [SiH3] + [CH2]OC(=S)COc1ccccc1    82.4
C-O   [CH2][SiH3] + [O]C(=S)COc1ccccc1  58.0
C-O   [O]C[SiH3] + S=[C]COc1ccccc1      88.7
C-C   [SiH3]CO[C]=S + [CH2]Oc1ccccc1    86.1
C-O   [CH2]C(=S)OC[SiH3] + [O]c1ccccc1  54.6
C-O   [O]CC(=S)OC[SiH3] + [c]1ccccc1    102.8
Si-H  [SiH2]COC(=S)COc1ccccc1 + [H]     91.2
C-H   [SiH3][CH]OC(=S)COc1ccccc1 + [H]  94.4
C-H   [SiH3]COC(=S)[CH]Oc1ccccc1 + [H]  84.5
C-H   [SiH3]COC(=S)COc1[c]cccc1 + [H]   112.6
C-H   [SiH3]COC(=S)COc1c[c]ccc1 + [H]   112.6
C-H   [SiH3]COC(=S)COc1cc[c]cc1 + [H]   113.7

**CC(=O)C(O)C(=O)OCc1ccccc1**

bond  radicals formed                      bond dissociation enthalpy (kcal/mol)
C-C   [CH3] + O=[C]C(O)C(=O)OCc1ccccc1     87.4
C-C   C[C]=O + O=C([CH]O)OCc1ccccc1        68.1
C-O   CC(=O)[CH]C(=O)OCc1ccccc1 + [OH]     88.3
C-C   CC(=O)[CH]O + O=[C]OCc1ccccc1        72.5
C-O   CC(=O)C(O)[C]=O + [O]Cc1ccccc1       100.3
C-O   CC(=O)C(O)C([O])=O + [CH2]c1ccccc1   78.7
C-C   [CH2]OC(=O)C(O)C(C)=O + [c]1ccccc1   103.4
C-H   [CH2]C(=O)C(O)C(=O)OCc1ccccc1 + [H]  97.5
C-H   CC(=O)[C](O)C(=O)OCc1ccccc1 + [H]    78.4
O-H   CC(=O)C([O])C(=O)OCc1ccccc1 + [H]    108.8
C-H   CC(=O)C(O)C(=O)O[CH]c1ccccc1 + [H]   88.1
C-H   CC(=O)C(O)C(=O)OCc1[c]cccc1 + [H]    113.1
C-H   CC(=O)C(O)C(=O)OCc1c[c]ccc1 + [H]    112.9
C-H   CC(=O)C(O)C(=O)OCc1cc[c]cc1 + [H]    112.9

**CC(=O)OC1CC(C=O)CO1**

bond  radicals formed                bond dissociation enthalpy (kcal/mol)
C-C   [CH3] + O=[C]OC1CC(C=O)CO1     94.1
C-O   C[C]=O + [O]C1CC(C=O)CO1       97.5
C-O   CC([O])=O + O=CC1C[CH]OC1      90.6
C-C   CC(=O)OC1C[CH]CO1 + [CH]=O     81.4
C-H   [CH2]C(=O)OC1CC(C=O)CO1 + [H]  98.8
C-H   CC(=O)O[C]1CC(C=O)CO1 + [H]    99.2
C-H   CC(=O)OC1[CH]C(C=O)CO1 + [H]   99.9
C-H   CC(=O)OC1C[C](C=O)CO1 + [H]    88.3
C-H   CC(=O)OC1CC([C]=O)CO1 + [H]    89.7
C-H   CC(=O)OC1CC(C=O)[CH]O1 + [H]   94.8